# Calculated reaction enthalpies from bond strengths (gas phase, 298.15 K, bond dissociation enthalpies in kJ/mol, machine-learned potential, ±2 kJ/mol)

CC(=O)CC(O)C1CO1 + chloromethane, CCl → CCC(O)C1CO1 + acetyl chloride, CC(=O)Cl: ΔH -24 kJ/mol
  broken: C-C in CC(=O)CC(O)C1CO1 357, C-Cl in chloromethane, CCl 350
  formed: C-C in CCC(O)C1CO1 379, C-Cl in acetyl chloride, CC(=O)Cl 352

CC(=O)CC(O)CCO + chloromethane, CCl → CCC(=O)CC(O)CCO + hydrogen chloride, Cl: ΔH -22 kJ/mol
  broken: C-H in CC(=O)CC(O)CCO 409, C-Cl in chloromethane, CCl 350
  formed: C-C in CCC(=O)CC(O)CCO 350, H-Cl in hydrogen chloride, Cl 431

CC(=O)CC(O)CCl + methane, C → 2-butanone, CCC(C)=O + OCCCl: ΔH 32 kJ/mol
  broken: C-C in CC(=O)CC(O)CCl 343, C-H in methane, C 438
  formed: C-C in 2-butanone, CCC(C)=O 354, C-H in OCCCl 395

CC(=O)CC(O)CF + chloromethane, CCl → CC(O)CF + CC(=O)CCl: ΔH 8 kJ/mol
  broken: C-C in CC(=O)CC(O)CF 344, C-Cl in chloromethane, CCl 350
  formed: C-C in CC(O)CF 367, C-Cl in CC(=O)CCl 319

CC(=O)CC(O)CS + hydrogen peroxide, OO → CC(=O)CC(O)C(O)S + water, O: ΔH -274 kJ/mol
  broken: C-H in CC(=O)CC(O)CS 395, O-O in hydrogen peroxide, OO 210
  formed: C-O in CC(=O)CC(O)C(O)S 383, H-O in water, O 496